## Reaction enthalpies from bond strengths, calculated (gas phase, 298.15 K, bond dissociation enthalpies in kJ/mol, from a machine-learned potential, ±2 kJ/mol)

C=CCC(C#N)C[SiH3] + Cl (hydrogen chloride) -> N#CC(Cl)C[SiH3] + C=CC (propene); broken C-C in C=CCC(C#N)C[SiH3] 271, Cl-H in Cl (hydrogen chloride) 431; formed C-Cl in N#CC(Cl)C[SiH3] 289, C-H in C=CC (propene) 366; ΔH 702 - 655 = 47 kJ/mol

O=C(C=CCC1CC1)CBr + O (water) -> O=C(C=CCC1CC1)CO + Br (hydrogen bromide); broken C-Br in O=C(C=CCC1CC1)CBr 262, O-H in O (water) 496; formed C-O in O=C(C=CCC1CC1)CO 378, Br-H in Br (hydrogen bromide) 365; ΔH 758 - 743 = 15 kJ/mol

N#Cc1nc(-c2ccccc2)co1 + ClCl (chlorine) -> N#Cc1nc(-c2cccc(Cl)c2)co1 + Cl (hydrogen chloride); broken C-H in N#Cc1nc(-c2ccccc2)co1 473, Cl-Cl in ClCl (chlorine) 242; formed C-Cl in N#Cc1nc(-c2cccc(Cl)c2)co1 405, H-Cl in Cl (hydrogen chloride) 431; ΔH 715 - 836 = -121 kJ/mol